# Tautomeric equilibria, calculated (gas phase, 298.15 K, machine-learned potential, ±1.4 kJ/mol)

tautomer A: tautomer B, ΔH (A to B) (kJ/mol), ΔG (A to B) (kJ/mol)
N#CNC(=O)NC(F)F: N#CN=C(O)NC(F)F, 28.8, 31.2
N#CNC(=O)NC(F)F: N#CNC(O)=NC(F)F, 65.0, 67.0
N#CNC(=O)NO: N#CNC(O)N=O, 133.6, 131.9
N#CNC(=O)NO: N#CN=C(O)NO, 30.1, 30.7
N#CNC(=O)NO: N#CNC(O)=NO, 34.3, 31.8
N#CNC(=O)NS: N#CNC(O)=NS, 56.9, 57.6
N#CNC(=O)NS: N#CN=C(O)NS, 36.9, 40.4
N#CNC(N)=O: N#CNC(=N)O, 66.8, 69.0
N#CNC(N)=O: N#CN=C(N)O, 22.0, 25.3
NC(=O)NB(O)O: NC(O)=NB(O)O, 79.7, 78.7
NC(=O)NB(O)O: N=C(O)NB(O)O, 64.1, 65.0
NC(=O)NC(F)F: NC(O)=NC(F)F, 48.2, 49.3
NC(=O)NC(F)F: N=C(O)NC(F)F, 67.3, 67.8
NC(=O)NC(N)=O: N=C(O)NC(N)=O, 67.2, 67.6
NC(=O)NC(N)=O: N=C(O)NC(=N)O, 126.5, 129.2
NC(=O)NC(N)=O: N=C(O)N=C(N)O, 79.2, 82.9
NC(=O)NC(N)=O: NC(=O)N=C(N)O, 24.6, 25.5
NC(=O)NC1CC1: N=C(O)NC1CC1, 58.7, 58.8
NC(=O)NC1CC1: NC(O)=NC1CC1, 60.6, 60.5
NC(=O)NC1CO1: N=C(O)NC1CO1, 62.7, 63.2
NC(=O)NC1CO1: NC(O)=NC1CO1, 46.3, 48.5
NC(=O)NCC(=O)O: NC(O)=NCC(=O)O, 59.4, 60.2
NC(=O)NCC(=O)O: NC(=O)NC=C(O)O, 85.8, 89.0
NC(=O)NCC(=O)O: NC(O)=NC=C(O)O, 142.8, 143.0
NC(=O)NCC(=O)O: N=C(O)NC=C(O)O, 147.8, 152.0
NC(=O)NCCO: N=C(O)NCCO, 67.2, 66.2
NC(=O)NCCO: NC(O)=NCCO, 60.8, 62.2
NC(=O)NCO: NC(O)=NCO, 64.7, 65.3
NC(=O)NCO: N=C(O)NCO, 66.8, 67.3